Computed electron affinities of radicals (isolated molecules, 298.15 K, from a machine-learned potential, ±2 kJ/mol)

| radical | anion | electron affinity (kJ/mol) |
| --- | --- | --- |
| C#CCC(=O)N[CH]S(C)(=O)=O | C#CCC(=O)N[CH-]S(C)(=O)=O | 198.5 |
| C#C[CH]C(=O)NCS | C#C[CH-]C(=O)NCS | 212.1 |
| C#CCC(=O)NCS([CH2])(=O)=O | C#CCC(=O)NCS([CH2-])(=O)=O | 244.3 |
| C#C[CH]C(=O)NCS(C)(=O)=O | C#C[CH-]C(=O)NCS(C)(=O)=O | 244.9 |
| C#CCC(=O)NC[S] | C#CCC(=O)NC[S-] | 247.1 |
| C#CCC(=O)[N]CS | C#CCC(=O)[N-]CS | 311.9 |
| [C]#CCC(=O)NCS | [C-]#CCC(=O)NCS | 348.1 |
| C#CCC(=O)[N]CS(C)(=O)=O | C#CCC(=O)[N-]CS(C)(=O)=O | 364.5 |
| [C]#CCC(=O)NCS(C)(=O)=O | [C-]#CCC(=O)NCS(C)(=O)=O | 366.1 |